Geometry and vibrations (computed, isolated molecules, Å, at the energy minimum)

C[C@H](CN)OC(=O)CF, C5H10FNO2

19
C[C@H](CN)OC(=O)CF C5H10FNO2
H 0.3038 1.3627 -2.0102
H -0.7843 2.2043 0.1028
H 3.1726 -1.5291 0.3359
C -1.4092 1.3118 0.1611
H -2.3159 1.5186 -0.4090
C 2.3338 -1.3726 1.0129
H -1.2658 -0.7500 -0.4587
H 0.2057 -0.3630 -2.4108
H -2.3827 0.2954 1.6406
C -0.3225 0.4729 -1.9590
C 1.0776 -1.2407 0.1813
H -1.2304 0.6553 -2.5329
F 2.5845 -0.2709 1.7904
O 0.6651 -2.1685 -0.4673
C -0.6811 0.1682 -0.5224
O 0.5309 -0.0334 0.2503
H 2.2240 -2.2463 1.6523
H -0.9380 0.8914 2.0917
N -1.7681 1.0937 1.5511

Harmonic vibrations (cm^-1): 40, 73, 86, 137, 152, 220, 222, 260, 308, 382, 439, 500, 520, 596, 646, 826, 856, 899, 939, 974, 1044, 1047, 1107, 1117, 1154, 1160, 1244, 1279, 1327, 1346, 1387, 1400, 1409, 1416, 1418, 1486, 1491, 1499, 1511, 1669, 1794, 3046, 3050, 3074, 3077, 3099, 3127, 3133, 3143, 3507, 3594
Zero-point energy: 414.1 kJ/mol
Entropy at 298.15 K (vibrations below 60 cm^-1 counted as 60): 419.0 J/(mol K)
Rotational constants (GHz): 2.137, 1.074, 0.850

C[C@H](CN)OC(=O)CN(C)C, C7H16N2O2

27
C[C@H](CN)OC(=O)CN(C)C C7H16N2O2
C -0.3181 1.1634 -1.7018
H -1.2976 1.4828 -1.3496
N 0.3162 -1.2122 1.5947
C 0.9032 -2.2416 2.4336
H 1.0375 1.6602 0.5409
H 1.3540 3.2349 0.2733
H -1.4505 -0.9856 2.7622
H -0.6190 1.6587 -3.7663
O 0.0786 0.0196 -0.9104
H 0.3408 -2.4666 -0.0592
C -0.3676 -1.8289 0.4721
C -0.8956 -0.7993 -0.5027
H -1.1126 0.0188 -3.3337
H 0.1479 -2.9320 2.8400
O -2.0433 -0.7290 -0.8632
H -1.2241 -2.4417 0.7847
N 0.7128 2.4859 0.0523
H 0.4396 3.1346 -1.9103
C -0.3624 0.7873 -3.1645
H 1.4226 -1.7747 3.2683
H -1.0075 0.4070 1.7509
H 0.6085 0.4147 -3.4889
C 0.7138 2.2211 -1.3815
H 1.6241 -2.8193 1.8575
H 1.6835 1.8882 -1.7711
C -0.6083 -0.3973 2.3678
H -0.0765 0.0510 3.2049

Harmonic vibrations (cm^-1): 34, 46, 58, 85, 152, 164, 206, 225, 233, 263, 271, 312, 334, 379, 391, 412, 452, 476, 521, 634, 735, 839, 873, 888, 915, 940, 985, 1021, 1072, 1073, 1075, 1092, 1124, 1154, 1175, 1186, 1211, 1219, 1286, 1308, 1316, 1327, 1358, 1388, 1408, 1419, 1444, 1447, 1471, 1488, 1493, 1496, 1504, 1508, 1509, 1510, 1518, 1657, 1791, 2944, 2952, 2978, 2987, 3046, 3078, 3079, 3080, 3081, 3097, 3125, 3125, 3128, 3142, 3500, 3591
Zero-point energy: 626.9 kJ/mol
Entropy at 298.15 K (vibrations below 60 cm^-1 counted as 60): 473.8 J/(mol K)
Rotational constants (GHz): 1.621, 0.691, 0.565